# Conformers, calculated (gas phase, atoms numbered as in the SMILES, hydrogens last, ±0.1 kcal/mol)

## COc1ccc(CC(=O)/C=C/CC(=O)O)cc1

{"conformer": "1", "shape": "C1-O2-C3-C4 180°; C5-C6-C7-C8 126°; C6-C7-C8-O9 102°; C7-C8-C10-C11 1°; C10-C11-C12-C13 133°", "delta_e_kcal_per_mol": 0.00}
{"conformer": "2", "shape": "C1-O2-C3-C4 -179°; C5-C6-C7-C8 118°; C6-C7-C8-O9 100°; C7-C8-C10-C11 -8°; C10-C11-C12-C13 -138°", "delta_e_kcal_per_mol": 0.29}
{"conformer": "3", "shape": "C1-O2-C3-C4 0°; C5-C6-C7-C8 127°; C6-C7-C8-O9 103°; C7-C8-C10-C11 0°; C10-C11-C12-C13 121°", "delta_e_kcal_per_mol": 0.84}
{"conformer": "4", "shape": "C1-O2-C3-C4 -179°; C5-C6-C7-C8 120°; C6-C7-C8-O9 120°; C7-C8-C10-C11 174°; C10-C11-C12-C13 128°", "delta_e_kcal_per_mol": 0.89}
{"conformer": "5", "shape": "C1-O2-C3-C4 0°; C5-C6-C7-C8 123°; C6-C7-C8-O9 121°; C7-C8-C10-C11 178°; C10-C11-C12-C13 131°", "delta_e_kcal_per_mol": 0.99}

## CC(C)[C@@H]1CS[C@@H]2CC[C@@H](/C=N/c3ccccc3O)C[C@]21CCl

{"conformer": "1", "shape": "C1-C2-C4-C5 -173°; C9-C10-C11-N12 121°; C11-N12-C13-C14 33°; C17-C18-O19-H45 176°; C20-C21-C22-Cl23 45°; S6 on C7 equatorial; C11 on C10 equatorial; C22 on C21 axial; C4 on C21 equatorial; hydrogen bond O19-H···N12 2.09 Å", "delta_e_kcal_per_mol": 0.00}
{"conformer": "2", "shape": "C1-C2-C4-C5 -88°; C9-C10-C11-N12 6°; C11-N12-C13-C14 -30°; C17-C18-O19-H45 -176°; C20-C21-C22-Cl23 43°; S6 on C7 equatorial; C11 on C10 equatorial; C22 on C21 axial; C4 on C21 equatorial; hydrogen bond O19-H···N12 2.08 Å", "delta_e_kcal_per_mol": 1.00}
{"conformer": "3", "shape": "C1-C2-C4-C5 -88°; C9-C10-C11-N12 2°; C11-N12-C13-C14 4°; C17-C18-O19-H45 179°; C20-C21-C22-Cl23 43°; S6 on C7 equatorial; C11 on C10 equatorial; C22 on C21 axial; C4 on C21 equatorial; hydrogen bond O19-H···N12 2.03 Å", "delta_e_kcal_per_mol": 1.24}
{"conformer": "4", "shape": "C1-C2-C4-C5 -174°; C9-C10-C11-N12 -56°; C11-N12-C13-C14 30°; C17-C18-O19-H45 176°; C20-C21-C22-Cl23 45°; S6 on C7 equatorial; C11 on C10 equatorial; C22 on C21 axial; C4 on C21 equatorial; hydrogen bond O19-H···N12 2.08 Å", "delta_e_kcal_per_mol": 1.68}
{"conformer": "5", "shape": "C1-C2-C4-C5 -60°; C9-C10-C11-N12 -117°; C11-N12-C13-C14 33°; C17-C18-O19-H45 175°; C20-C21-C22-Cl23 -56°; S6 on C7 equatorial; C11 on C10 equatorial; C22 on C21 axial; C4 on C21 equatorial; hydrogen bond O19-H···N12 2.09 Å", "delta_e_kcal_per_mol": 4.27}

## CC(C)[C@@H]1CS[C@@H]2CC[C@@H](/C=N\c3ccccc3O)C[C@@]21CCl

{"conformer": "1", "shape": "C1-C2-C4-C5 179°; C9-C10-C11-N12 -176°; C11-N12-C13-C14 61°; C17-C18-O19-H45 169°; C20-C21-C22-Cl23 -173°; S6 on C7 axial; C11 on C10 axial; C22 on C21 axial; C4 on C21 equatorial; hydrogen bond O19-H···N12 2.14 Å", "delta_e_kcal_per_mol": 0.00}
{"conformer": "2", "shape": "C1-C2-C4-C5 73°; C9-C10-C11-N12 -177°; C11-N12-C13-C14 60°; C17-C18-O19-H45 169°; C20-C21-C22-Cl23 -179°; S6 on C7 axial; C11 on C10 axial; C22 on C21 axial; C4 on C21 equatorial; hydrogen bond O19-H···N12 2.14 Å", "delta_e_kcal_per_mol": 2.64}
{"conformer": "3", "shape": "C1-C2-C4-C5 179°; C9-C10-C11-N12 -52°; C11-N12-C13-C14 -54°; C17-C18-O19-H45 -171°; C20-C21-C22-Cl23 -172°; S6 on C7 axial; C11 on C10 axial; C22 on C21 axial; C4 on C21 equatorial; hydrogen bond O19-H···N12 2.12 Å", "delta_e_kcal_per_mol": 3.73}
{"conformer": "4", "shape": "C1-C2-C4-C5 -85°; C9-C10-C11-N12 -162°; C11-N12-C13-C14 82°; C17-C18-O19-H45 9°; C20-C21-C22-Cl23 -173°; S6 on C7 axial; C11 on C10 axial; C22 on C21 axial; C4 on C21 equatorial", "delta_e_kcal_per_mol": 3.86}

## CC(C)[C@@H]1CS[C@@H]2CC[C@@H](/C=N\c3ccccc3O)C[C@]21CCl

{"conformer": "1", "shape": "C1-C2-C4-C5 -52°; C9-C10-C11-N12 -155°; C11-N12-C13-C14 72°; C17-C18-O19-H45 170°; C20-C21-C22-Cl23 45°; S6 on C7 equatorial; C11 on C10 equatorial; C22 on C21 axial; C4 on C21 equatorial; hydrogen bond O19-H···N12 2.18 Å", "delta_e_kcal_per_mol": 0.00}
{"conformer": "2", "shape": "C1-C2-C4-C5 -53°; C9-C10-C11-N12 -112°; C11-N12-C13-C14 116°; C17-C18-O19-H45 -20°; C20-C21-C22-Cl23 55°; S6 on C7 equatorial; C11 on C10 equatorial; C22 on C21 axial; C4 on C21 equatorial", "delta_e_kcal_per_mol": 2.45}
{"conformer": "3", "shape": "C1-C2-C4-C5 -174°; C9-C10-C11-N12 -155°; C11-N12-C13-C14 -112°; C17-C18-O19-H45 -5°; C20-C21-C22-Cl23 45°; S6 on C7 equatorial; C11 on C10 equatorial; C22 on C21 axial; C4 on C21 equatorial", "delta_e_kcal_per_mol": 2.82}
{"conformer": "4", "shape": "C1-C2-C4-C5 -56°; C9-C10-C11-N12 -159°; C11-N12-C13-C14 72°; C17-C18-O19-H45 171°; C20-C21-C22-Cl23 174°; S6 on C7 equatorial; C11 on C10 equatorial; C22 on C21 axial; C4 on C21 equatorial; hydrogen bond O19-H···N12 2.18 Å", "delta_e_kcal_per_mol": 3.92}
{"conformer": "5", "shape": "C1-C2-C4-C5 -89°; C9-C10-C11-N12 27°; C11-N12-C13-C14 -95°; C17-C18-O19-H45 -168°; C20-C21-C22-Cl23 42°; S6 on C7 equatorial; C11 on C10 equatorial; C22 on C21 axial; C4 on C21 equatorial; hydrogen bond O19-H···N12 2.25 Å", "delta_e_kcal_per_mol": 5.44}